**Computed electron affinities of radicals (isolated molecules, 298.15 K, machine-learned potential, ±1.9 kJ/mol)**

radical: anion; electron affinity (kJ/mol)
- C#CCC([NH])OC: C#CCC([NH-])OC; 143.5
- [CH2]C(=O)NC1CC1: [CH2-]C(=O)NC1CC1; 155.3
- CN(C)[CH]C(=O)CCO: CN(C)[CH-]C(=O)CCO; 168.5
- C[CH]C(=O)SCC1CC1: C[CH-]C(=O)SCC1CC1; 189.2
- NCC(N)[CH]C(=O)O: NCC(N)[CH-]C(=O)O; 192.7
- CN(C)CC(=O)[CH]CO: CN(C)CC(=O)[CH-]CO; 211.8
- CN(C)CC(=O)CC[O]: CN(C)CC(=O)CC[O-]; 228.1
- CC(=O)[N]C1CC1: CC(=O)[N-]C1CC1; 232.5
- N#C[CH]SC[N+](=O)[O-]: N#C[CH-]SC[N+](=O)[O-]; 248.8
- [O]C(O)(C=O)C[SiH3]: O=CC([O-])(O)C[SiH3]; 285.0
- [C]#CCC(N)OC: [C-]#CCC(N)OC; 300.8
- NCC(N)CC([O])=O: NCC(N)CC(=O)[O-]; 345.8
- [O]C(=O)c1nc(F)co1: O=C([O-])c1nc(F)co1; 398.4
- CC=CP([O])(=O)O: CC=CP(=O)([O-])O; 402.1